# Reaction thermochemistry (calculated, gas phase, 298.15 K, from a machine-learned potential, ±0.5 kcal/mol)

| reaction | reaction enthalpy (kcal/mol) | ΔG (kcal/mol) | log10 K |
| --- | --- | --- | --- |
| CCCN=C=S + ClCl = S=C=NCCCCl + Cl | -28.5 | -27.7 | 20.3 |
| CCCN=C=S + C = CCC + CN=C=S | 4.9 | 3.2 | -2.3 |
| CCCN=C=S + ClCl = CCC(Cl)N=C=S + Cl | -29.1 | -28.0 | 20.5 |
| CN=C=S + ClCl = S=C=NCCl + Cl | -26.0 | -25.5 | 18.7 |
| COC(=O)CN=C=S + ClCl = O=C(CN=C=S)OCCl + Cl | -26.6 | -25.8 | 18.9 |
| COC(=O)CN=C=S + C = CCN=C=S + COC=O | 5.6 | 3.5 | -2.6 |
| COC(=O)CN=C=S + C = CN=C=S + COC(C)=O | 0.4 | -2.6 | 1.9 |
| COC(=O)CN=C=S + ClCl = COC(=O)C(Cl)N=C=S + Cl | -24.5 | -23.5 | 17.2 |
| COCN=C=S + ClCl = S=C=NCOCCl + Cl | -30.9 | -30.0 | 22.0 |
| COCN=C=S + ClCl = COC(Cl)N=C=S + Cl | -30.4 | -29.6 | 21.7 |